Tautomers (calculated, gas phase, 298.15 K, ±3 kJ/mol)

tautomer A               tautomer B               ΔH (A to B) (kJ/mol)  ΔG (A to B) (kJ/mol)  B at equilibrium (%)
CC(=O)Oc1cc2ccc(F)cc2o1  C=C(O)Oc1cc2ccc(F)cc2o1  110                   111                   <1